Computed conformers (gas phase, atoms numbered as in the SMILES, hydrogens last, ±0.1 kcal/mol)

CC(=O)NCC(=O)OCN

conformer  shape                                                                                        relative energy (kcal/mol)
1          C1-C2-N4-C5 -179°; C2-N4-C5-C6 179°; N4-C5-C6-O7 0°; C5-C6-O8-C9 -180°; C6-O8-C9-N10 179°    0.00
2          C1-C2-N4-C5 -166°; C2-N4-C5-C6 81°; N4-C5-C6-O7 12°; C5-C6-O8-C9 -179°; C6-O8-C9-N10 -175°   1.01
3          C1-C2-N4-C5 -170°; C2-N4-C5-C6 80°; N4-C5-C6-O7 13°; C5-C6-O8-C9 -179°; C6-O8-C9-N10 -177°   1.19
4          C1-C2-N4-C5 -172°; C2-N4-C5-C6 73°; N4-C5-C6-O7 -174°; C5-C6-O8-C9 -176°; C6-O8-C9-N10 173°  2.33

CC(=O)NCC(=O)OCN(C)C

conformer  shape                                                                                        relative energy (kcal/mol)
1          C1-C2-N4-C5 179°; C2-N4-C5-C6 -179°; N4-C5-C6-O7 0°; C5-C6-O8-C9 -180°; C6-O8-C9-N10 180°    0.00
2          C1-C2-N4-C5 175°; C2-N4-C5-C6 -167°; N4-C5-C6-O7 -2°; C5-C6-O8-C9 -180°; C6-O8-C9-N10 179°   0.05
3          C1-C2-N4-C5 -165°; C2-N4-C5-C6 91°; N4-C5-C6-O7 7°; C5-C6-O8-C9 -179°; C6-O8-C9-N10 -180°    1.08
4          C1-C2-N4-C5 -173°; C2-N4-C5-C6 75°; N4-C5-C6-O7 -172°; C5-C6-O8-C9 179°; C6-O8-C9-N10 -101°  2.30
5          C1-C2-N4-C5 170°; C2-N4-C5-C6 -85°; N4-C5-C6-O7 -170°; C5-C6-O8-C9 179°; C6-O8-C9-N10 104°   2.35

CC(=O)NCC(=O)OCS

conformer  shape                                                                                        relative energy (kcal/mol)
1          C1-C2-N4-C5 -169°; C2-N4-C5-C6 75°; N4-C5-C6-O7 13°; C5-C6-O8-C9 -178°; C6-O8-C9-S10 77°     0.00
2          C1-C2-N4-C5 -168°; C2-N4-C5-C6 83°; N4-C5-C6-O7 5°; C5-C6-O8-C9 180°; C6-O8-C9-S10 -78°      0.50
3          C1-C2-N4-C5 179°; C2-N4-C5-C6 -176°; N4-C5-C6-O7 -1°; C5-C6-O8-C9 -180°; C6-O8-C9-S10 -176°  1.70
4          C1-C2-N4-C5 179°; C2-N4-C5-C6 174°; N4-C5-C6-O7 173°; C5-C6-O8-C9 179°; C6-O8-C9-S10 -79°    1.97
5          C1-C2-N4-C5 -169°; C2-N4-C5-C6 72°; N4-C5-C6-O7 15°; C5-C6-O8-C9 179°; C6-O8-C9-S10 178°     2.27